# Computed effects of one substituent (gas phase, 298.15 K, ±2 kJ/mol)

## Deprotonation enthalpy

substituent      molecule                  product                       deprotonation enthalpy (kJ/mol)
hydroxymethyl    O=C(CCO)CC1CC1            O=C([CH-]C1CC1)CCO            1482.7
acetamido        CC(=O)NCC(=O)CC1CC1       CC(=O)NCC(=O)[CH-]C1CC1       1476.0
chloro           O=C(CCl)CC1CC1            O=C([CH-]C1CC1)CCl            1488.3
mercapto         O=C(CS)CC1CC1             O=C([CH-]C1CC1)CS             1486.4
H                CC(=O)CC1CC1              CC(=O)[CH-]C1CC1              1528.6
methoxy          COCC(=O)CC1CC1            COCC(=O)[CH-]C1CC1            1511.3
trifluoromethyl  O=C(CC1CC1)CC(F)(F)F      O=C([CH-]C1CC1)CC(F)(F)F      1484.8
acetoxy          CC(=O)OCC(=O)CC1CC1       CC(=O)OCC(=O)[CH-]C1CC1       1495.3
aminomethyl      NCCC(=O)CC1CC1            NCCC(=O)[CH-]C1CC1            1513.2
tert-butyl       CC(C)(C)CC(=O)CC1CC1      CC(C)(C)CC(=O)[CH-]C1CC1      1513.4
2-thienyl        O=C(Cc1cccs1)CC1CC1       O=C([CH-]C1CC1)Cc1cccs1       1500.4
vinyl            C=CCC(=O)CC1CC1           C=CCC(=O)[CH-]C1CC1           1511.7
fluoro           O=C(CF)CC1CC1             O=C([CH-]C1CC1)CF             1498.8
methylthio       CSCC(=O)CC1CC1            CSCC(=O)[CH-]C1CC1            1505.9
dimethylamino    CN(C)CC(=O)CC1CC1         CN(C)CC(=O)[CH-]C1CC1         1516.3
methyl           CCC(=O)CC1CC1             CCC(=O)[CH-]C1CC1             1526.3
ethynyl          C#CCC(=O)CC1CC1           C#CCC(=O)[CH-]C1CC1           1503.2
ethyl            CCCC(=O)CC1CC1            CCCC(=O)[CH-]C1CC1            1523.8
nitro            O=C(CC1CC1)C[N+](=O)[O-]  O=C([CH-]C1CC1)C[N+](=O)[O-]  1457.2
cyano            N#CCC(=O)CC1CC1           N#CCC(=O)[CH-]C1CC1           1468.7

## Proton affinity

substituent      molecule                  product                       proton affinity (kJ/mol)
methoxycarbonyl  COC(=O)COCCc1ccccc1       COC(=O)C[OH+]CCc1ccccc1       861.2
acetyl           CC(=O)COCCc1ccccc1        CC(=O)C[OH+]CCc1ccccc1        863.5
phenyl           c1ccc(CCOCc2ccccc2)cc1    c1ccc(CC[OH+]Cc2ccccc2)cc1    867.5
formyl           O=CCOCCc1ccccc1           O=CC[OH+]CCc1ccccc1           844.9
isopropyl        CC(C)COCCc1ccccc1         CC(C)C[OH+]CCc1ccccc1         867.1
trifluoromethyl  FC(F)(F)COCCc1ccccc1      FC(F)(F)C[OH+]CCc1ccccc1      806.8
methyl           CCOCCc1ccccc1             CC[OH+]CCc1ccccc1             858.5
nitro            O=[N+]([O-])COCCc1ccccc1  O=[N+]([O-])C[OH+]CCc1ccccc1  783.2
acetoxy          CC(=O)OCOCCc1ccccc1       CC(=O)OC[OH+]CCc1ccccc1       834.4
fluoro           FCOCCc1ccccc1             FC[OH+]CCc1ccccc1             805.4
bromo            BrCOCCc1ccccc1            BrC[OH+]CCc1ccccc1            801.4
H                COCCc1ccccc1              C[OH+]CCc1ccccc1              844.7
cyclopropyl      c1ccc(CCOCC2CC2)cc1       c1ccc(CC[OH+]CC2CC2)cc1       875.9
tert-butyl       CC(C)(C)COCCc1ccccc1      CC(C)(C)C[OH+]CCc1ccccc1      868.6
ethynyl          C#CCOCCc1ccccc1           C#CC[OH+]CCc1ccccc1           842.3
methoxy          COCOCCc1ccccc1            COC[OH+]CCc1ccccc1            850.5
hydroxymethyl    OCCOCCc1ccccc1            OCC[OH+]CCc1ccccc1            867.6
carboxymethyl    O=C(O)CCOCCc1ccccc1       O=C(O)CC[OH+]CCc1ccccc1       886.2
hydroxy          OCOCCc1ccccc1             OC[OH+]CCc1ccccc1             840.3
benzyl           c1ccc(CCOCCc2ccccc2)cc1   c1ccc(CC[OH+]CCc2ccccc2)cc1   869.0